Enthalpies of isomers, computed (gas phase, 298.15 K)

C9H19N3O2 (±1 kJ/mol)

isomer                                 ΔH relative to the lowest isomer listed (kJ/mol)
CO[C@@H]1C[C@@H](C)[C@@](C)(NN)CN1C=O  0
CO[C@@H]1C[C@@H](C)[C@](C)(NN)CN1C=O   1
CO[C@@H]1C[C@H](C)[C@](C)(NN)CN1C=O    11
CO[C@@H]1C[C@H](C)[C@@](C)(NN)CN1C=O   14

C6H11ClO (±1.5 kJ/mol)

isomer               ΔH relative to the lowest isomer listed (kJ/mol)
CC(=O)C[C@@H](C)CCl  0
CC[C@@H](CCl)CC=O    33
OC[C@@H](Cl)C1CCC1   95

C12H14OS (±1 kJ/mol)

isomer                           ΔH relative to the lowest isomer listed (kJ/mol)
C=C(/C=C/[S@@](C)=O)c1ccc(C)cc1  0
C=C(/C=C\[S@@](C)=O)c1ccc(C)cc1  19

C9H17NO3 (±2 kJ/mol)

isomer                     ΔH relative to the lowest isomer listed (kJ/mol)
CN(CC(=O)O)C(=O)CC(C)(C)C  0
COC(=O)CN(C)C(=O)CC(C)C    47

C12H23N3O (±1.1 kJ/mol)

isomer                                ΔH relative to the lowest isomer listed (kJ/mol)
C1C[C@@H]2CCN[C@H]3CCOCC[C@@]23NCN1   0
C1C[C@@H]2CCN[C@@H]3CCOCC[C@@]23NCN1  2
C1C[C@@H]2CCN[C@@H]3CCOCC[C@]23NCN1   12
C1C[C@@H]2CCN[C@H]3CCOCC[C@]23NCN1    27

C12H12N2O3 (±3 kJ/mol)

isomer                                 ΔH relative to the lowest isomer listed (kJ/mol)
N#Cc1ccc(CNC(=O)CCC(=O)O)cc1           0
CC(=O)NCOC(=O)Cc1ccc(C#N)cc1           28
CC(=O)OCC(=O)NCc1ccc(C#N)cc1           50
C=CCCC(=O)/N=C/c1ccc([N+](=O)[O-])cc1  434
C=CC/C=N/C(=O)Cc1ccc([N+](=O)[O-])cc1  441